# Calculated tautomers (gas phase, 298.15 K, ±1.7 kJ/mol)

tautomer A,tautomer B,ΔH (A to B) (kJ/mol),ΔG (A to B) (kJ/mol)
N#CC(Cc1ccc(C(F)(F)F)cc1)N=O,N#CC(Cc1ccc(C(F)(F)F)cc1)=NO,-72,-70
N#CCC(C=O)N=O,N#CCC(C=O)=NO,-85,-82
N#CCC(=CO)N=O,N#CCC(C=O)=NO,-63,-65
N#CCC(CC(F)F)N=O,N#CCC(CC(F)F)=NO,-74,-74